Computed conformers (isolated molecules, atoms numbered as in the SMILES, hydrogens last, machine-learned potential, ±0.4 kJ/mol)

**CC(C)(C)N1COCC[C@@H]2CC[C@H]21**

conformer,shape,ΔE (kJ/mol)
1,C1-C2-N5-C6 175°,0.0
2,C1-C2-N5-C6 -55°,24.3

**c1ccc(NCc2ccco2)cc1**

conformer,shape,ΔE (kJ/mol)
1,C3-C4-N5-C6 29°; C4-N5-C6-C7 61°; N5-C6-C7-C8 -117°,0.0
2,C3-C4-N5-C6 20°; C4-N5-C6-C7 170°; N5-C6-C7-C8 118°,0.5
3,C3-C4-N5-C6 19°; C4-N5-C6-C7 66°; N5-C6-C7-C8 0°,0.5
4,C3-C4-N5-C6 160°; C4-N5-C6-C7 87°; N5-C6-C7-C8 10°,0.8

**CN[C@@H]1C[C@@H](C(F)F)C[C@@H](F)[C@@H](F)[C@@H]1OC(F)(F)F**

conformer,shape,ΔE (kJ/mol)
1,C1-N2-C3-C4 -65°; C4-C5-C6-F7 -62°; C12-C14-O15-C16 125°; C14-O15-C16-F17 59°,0.0
2,C1-N2-C3-C4 -169°; C4-C5-C6-F7 -61°; C12-C14-O15-C16 103°; C14-O15-C16-F17 -178°,7.2
3,C1-N2-C3-C4 -166°; C4-C5-C6-F7 -172°; C12-C14-O15-C16 105°; C14-O15-C16-F17 61°,7.8
4,C1-N2-C3-C4 -162°; C4-C5-C6-F7 -58°; C12-C14-O15-C16 130°; C14-O15-C16-F17 58°,9.8
5,C1-N2-C3-C4 -62°; C4-C5-C6-F7 71°; C12-C14-O15-C16 102°; C14-O15-C16-F17 -60°,13.9